Reaction enthalpies from bond strengths, computed (isolated molecules, 298.15 K, bond dissociation enthalpies in kJ/mol, ±2 kJ/mol)

CCCC(CCO)C(=O)OC + hydrogen ([H][H]) -> propane (CCC) + COC(=O)CCCO; broken C-C in CCCC(CCO)C(=O)OC 341.1, H-H in hydrogen ([H][H]) 435.4; formed C-H in propane (CCC) 424.1, C-H in COC(=O)CCCO 393.6; ΔH 776.5 - 817.7 = -41.2 kJ/mol

CCCC(S)CCc1ccccc1 + hydrogen ([H][H]) -> propane (CCC) + SCCCc1ccccc1; broken C-C in CCCC(S)CCc1ccccc1 346.9, H-H in hydrogen ([H][H]) 435.4; formed C-H in propane (CCC) 424.1, C-H in SCCCc1ccccc1 393.8; ΔH 782.3 - 817.9 = -35.6 kJ/mol